## Geometry and vibrations (calculated, isolated molecules, Å, at the energy minimum)

### CC(=O)C/C=C\O, C5H8O2

Vibrational wavenumbers, cm⁻¹: 60, 129, 147, 200, 266, 366, 457, 525, 601, 683, 701, 737, 820, 905, 960, 969, 1043, 1050, 1122, 1190, 1255, 1277, 1334, 1399, 1412, 1453, 1469, 1484, 1489, 1697, 1752, 3044, 3046, 3115, 3119, 3168, 3197, 3220, 3596
Zero-point energy: 77.9 kcal/mol
Entropy at 298.15 K (vibrations below 60 cm^-1 counted as 60): 359.5 J/(mol K)
Rotational constants (GHz): 4.672, 1.947, 1.571

15
CC(=O)C/C=C\O C5H8O2
H -1.728 -0.404 -1.126
H 1.817 -0.339 -1.327
H 1.145 1.472 0.118
H -0.373 1.613 -0.781
C -0.078 -0.903 -1.950
C 0.292 0.917 -0.266
O -1.654 -0.032 0.696
H 0.294 -1.622 -2.665
C 0.220 0.041 2.162
H -0.411 -0.525 2.839
C 0.759 -0.163 -1.213
H 1.149 -0.495 1.970
H 0.487 0.998 2.613
C -0.492 0.290 0.866
O -1.425 -0.848 -1.936

### CC(=O)C/C=C/OC(F)(F)F, C6H7F3O2

Vibrational wavenumbers, cm⁻¹: 8, 32, 53, 67, 103, 130, 174, 282, 299, 329, 438, 449, 468, 495, 608, 626, 639, 700, 783, 844, 853, 911, 941, 964, 1039, 1129, 1156, 1193, 1205, 1225, 1266, 1305, 1330, 1359, 1387, 1403, 1456, 1475, 1487, 1748, 1782, 3017, 3045, 3074, 3115, 3166, 3205, 3208
Zero-point energy: 80.0 kcal/mol
Entropy at 298.15 K (vibrations below 60 cm^-1 counted as 60): 455.4 J/(mol K)
Rotational constants (GHz): 3.129, 0.374, 0.367

18
CC(=O)C/C=C/OC(F)(F)F C6H7F3O2
H -1.064 1.955 -3.608
F 2.756 -1.649 3.540
H -2.346 0.924 -2.921
C -0.409 0.672 -2.034
C -0.861 -0.118 -0.816
H -1.578 -0.861 -1.180
C -1.462 1.521 -2.697
H -0.186 -0.053 1.856
O 1.495 -1.303 1.828
F 2.027 0.353 3.215
C 0.267 -0.777 -0.098
C 0.446 -0.640 1.206
O 0.724 0.607 -2.449
H -1.425 0.541 -0.152
F 0.686 -1.172 3.897
H 0.965 -1.372 -0.671
C 1.735 -0.944 3.101
H -1.771 2.315 -2.018

### CC(=O)C/C=C\OC(F)(F)F, C6H7F3O2

Vibrational wavenumbers, cm⁻¹: 13, 24, 47, 76, 103, 118, 200, 206, 380, 406, 441, 453, 481, 542, 608, 626, 633, 729, 730, 837, 857, 924, 935, 960, 1048, 1063, 1128, 1188, 1211, 1227, 1259, 1277, 1322, 1355, 1400, 1433, 1454, 1475, 1487, 1739, 1781, 3019, 3045, 3080, 3116, 3166, 3216, 3237
Zero-point energy: 80.1 kcal/mol
Entropy at 298.15 K (vibrations below 60 cm^-1 counted as 60): 452.8 J/(mol K)
Rotational constants (GHz): 2.812, 0.407, 0.385

18
CC(=O)C/C=C\OC(F)(F)F C6H7F3O2
O -1.647 2.420 -0.003
H -0.767 -0.575 0.407
H -3.086 0.124 1.372
F 3.479 -1.105 1.290
C 0.556 0.823 -0.542
H -3.916 1.458 0.541
F 3.703 -1.678 -0.763
H 0.606 1.862 -0.830
C -0.792 0.213 -0.348
H -3.536 -0.062 -0.314
O 1.673 -1.171 -0.007
C 2.868 -1.720 0.277
H 2.676 0.606 -0.505
F 2.668 -2.981 0.606
C -3.191 0.659 0.428
C 1.697 0.173 -0.371
H -1.135 -0.276 -1.266
C -1.856 1.228 0.027